Isomers (computed, isolated molecules, 298.15 K, ±0.3 kcal/mol)

**C9H19P**

isomer: relative enthalpy (kcal/mol)
CP(C)[C@H]1CC[C@H](C)CC1: 0.0
CP(C)[C@@H]1C[C@H]1C(C)(C)C: 21.3

**C18H23N3S2**

C(=C(/Sc1cccc2n[nH]nc12)C1CCCCC1)/[C@@H]1CCSC1: 0.0
C(=C(\Sc1cccc2n[nH]nc12)C1CCCCC1)/[C@@H]1CCSC1: 1.3

**C14H23N3O2**

C1CCNC[C@@H](OC[C@@H]2CCCc3nnoc32)CC1: 0.0
C1CCNC[C@@H](OC[C@H]2CCCc3nnoc32)CC1: 1.1

**C4H4N2OS**

O=CSc1ccn[nH]1: 0.0
Oc1ccc(S)nn1: 1.3
CC(=O)c1csnn1: 2.4